Computed reaction enthalpies from bond strengths (gas phase, 298.15 K, bond dissociation enthalpies in kcal/mol, from a machine-learned potential, ±0.6 kcal/mol)

CP(C)c1cccc(CS(C)=O)c1 + hydrogen, [H][H] -> dimethylphosphinobenzene, CP(C)c1ccccc1 + dimethyl sulfoxide, CS(C)=O
Broken: C-C in CP(C)c1cccc(CS(C)=O)c1 104.4, H-H in hydrogen, [H][H] 104.1
Formed: C-H in dimethylphosphinobenzene, CP(C)c1ccccc1 112.2, C-H in dimethyl sulfoxide, CS(C)=O 101.5
ΔH = 208.5 - 213.7 = -5.2 kcal/mol

CS(=O)(=O)Cc1cccc(OO)c1 + water, O -> CS(=O)(=O)CO + hydroperoxybenzene, OOc1ccccc1
Broken: C-C in CS(=O)(=O)Cc1cccc(OO)c1 107.1, O-H in water, O 118.6
Formed: C-O in CS(=O)(=O)CO 97.1, C-H in hydroperoxybenzene, OOc1ccccc1 112.6
ΔH = 225.7 - 209.7 = 16.0 kcal/mol

CS(=O)c1cccc(CC(N)=O)c1 + hydrogen chloride, Cl -> CS(=O)c1cccc(CCl)c1 + formamide, NC=O
Broken: C-C in CS(=O)c1cccc(CC(N)=O)c1 75.4, Cl-H in hydrogen chloride, Cl 103.0
Formed: C-Cl in CS(=O)c1cccc(CCl)c1 71.4, C-H in formamide, NC=O 93.8
ΔH = 178.4 - 165.2 = 13.2 kcal/mol